**Geometry, calculated (gas phase, Å, at the energy minimum)**

**CC(C)(C)[C@H](N)Cc1ccco1, C10H17NO**

29
CC(C)(C)[C@H](N)Cc1ccco1 C10H17NO
C 0.9554 -0.0017 -2.7245
C 0.5379 0.7915 -1.4846
C -0.6220 1.7137 -1.8518
C 1.7372 1.6218 -1.0289
C 0.1421 -0.2043 -0.3727
N -0.8846 -1.1326 -0.8502
C -0.4083 0.4766 0.8852
C -0.5925 -0.4844 2.0018
C -1.6830 -1.0198 2.6085
C -1.1931 -1.9341 3.5991
C 0.1563 -1.8845 3.5145
O 0.5442 -1.0091 2.5468
H 0.1108 -0.5356 -3.1587
H 1.3442 0.6739 -3.4871
H 1.7405 -0.7220 -2.4832
H -1.5136 1.1331 -2.0847
H -0.8587 2.4030 -1.0408
H -0.3595 2.3131 -2.7246
H 2.5699 0.9800 -0.7354
H 2.0770 2.2607 -1.8448
H 1.4939 2.2694 -0.1874
H 1.0639 -0.7274 -0.0813
H -0.4913 -1.7883 -1.5115
H -1.2275 -1.6828 -0.0714
H 0.2640 1.2715 1.2070
H -1.3772 0.9199 0.6571
H -2.7077 -0.7843 2.3801
H -1.7669 -2.5386 4.2783
H 0.9486 -2.3787 4.0451

Rotational constants (GHz): 2.148, 0.478, 0.462

**COC(=O)C1=C[C@H](c2ccccc2)C1, C12H12O2**

26
COC(=O)C1=C[C@H](c2ccccc2)C1 C12H12O2
C 4.0446 -2.3725 -1.5902
O 3.1353 -1.3695 -1.1266
C 1.9422 -1.3789 -1.7437
O 1.6431 -2.1535 -2.6199
C 1.0473 -0.3391 -1.2215
C 1.1556 0.5869 -0.2559
C -0.2310 1.1536 -0.4991
C -1.2150 1.0828 0.6324
C -1.3231 -0.0731 1.4090
C -2.2525 -0.1511 2.4377
C -3.0876 0.9291 2.7096
C -2.9846 2.0852 1.9466
C -2.0528 2.1592 0.9151
C -0.3552 0.0509 -1.6175
H 4.9602 -2.2144 -1.0326
H 4.2187 -2.2619 -2.6571
H 3.6433 -3.3640 -1.3966
H 1.9346 0.8419 0.4480
H -0.2138 2.1628 -0.9128
H -0.6738 -0.9153 1.2036
H -2.3260 -1.0535 3.0286
H -3.8098 0.8692 3.5113
H -3.6280 2.9293 2.1516
H -1.9758 3.0614 0.3219
H -0.4753 0.4289 -2.6314
H -1.1208 -0.6945 -1.4104

Rotational constants (GHz): 2.073, 0.293, 0.282

**CC(=O)CCOCOCC#N, C7H11NO3**

22
CC(=O)CCOCOCC#N C7H11NO3
C 0.2631 3.5491 -0.8628
C -0.4103 2.4545 -0.0797
O -0.9490 2.6618 0.9867
C -0.3710 1.0742 -0.6903
C -0.8844 0.0190 0.2566
O -0.8096 -1.2339 -0.4266
C -1.0655 -2.3176 0.3962
O -0.0287 -2.5673 1.3237
C 1.2063 -2.8256 0.7060
C 1.9463 -1.5918 0.3771
N 2.5389 -0.6289 0.1373
H 1.3359 3.3558 -0.8937
H -0.0931 3.5549 -1.8927
H 0.0774 4.5102 -0.3946
H 0.6539 0.8428 -0.9855
H -0.9658 1.0848 -1.6074
H -0.2750 -0.0056 1.1603
H -1.9178 0.2159 0.5482
H -1.1849 -3.1776 -0.2655
H -1.9542 -2.1679 1.0110
H 1.8055 -3.4010 1.4074
H 1.0820 -3.4058 -0.2119

Rotational constants (GHz): 1.898, 0.593, 0.506

**CCNS(=O)(=O)c1cccc(C(C)(C)C)c1, C12H19NO2S**

35
CCNS(=O)(=O)c1cccc(C(C)(C)C)c1 C12H19NO2S
C 0.6156 1.2555 4.3057
C -0.0549 0.6816 3.0739
N -1.3217 1.3745 2.8378
S -2.3328 0.8013 1.6883
O -3.4130 1.7298 1.6232
O -2.5331 -0.5816 1.9742
C -1.4397 0.8980 0.1688
C -1.4467 2.0883 -0.5549
C -0.6960 2.1543 -1.7170
C 0.0461 1.0532 -2.1450
C 0.0515 -0.1432 -1.4296
C 0.8343 -1.3740 -1.8711
C 1.6060 -1.1302 -3.1649
C 1.8351 -1.7560 -0.7748
C -0.1393 -2.5359 -2.0970
C -0.7095 -0.2020 -0.2567
H -0.0249 1.1432 5.1774
H 1.5574 0.7432 4.4930
H 0.8335 2.3153 4.1722
H -0.2925 -0.3701 3.2189
H 0.6079 0.7612 2.2057
H -1.2513 2.3821 2.7816
H -2.0459 2.9221 -0.2184
H -0.6910 3.0621 -2.3036
H 0.6171 1.1394 -3.0571
H 2.3331 -0.3252 -3.0539
H 0.9382 -0.8835 -3.9905
H 2.1496 -2.0353 -3.4355
H 2.3945 -2.6435 -1.0734
H 1.3323 -1.9768 0.1663
H 2.5443 -0.9461 -0.6000
H -0.8628 -2.2870 -2.8736
H 0.4088 -3.4256 -2.4100
H -0.6897 -2.7805 -1.1893
H -0.7604 -1.1088 0.3294

Rotational constants (GHz): 0.736, 0.298, 0.268

**CC(C)[C@]1(C#N)CC[C@H](O)[C@H]1OC(=O)c1ccc2onnc2c1, C16H17N3O4**

40
CC(C)[C@]1(C#N)CC[C@H](O)[C@H]1OC(=O)c1ccc2onnc2c1 C16H17N3O4
C 1.8605 0.1532 -1.9675
C 0.7467 -0.5871 -2.6994
C 1.3318 -1.6654 -3.6041
C -0.3110 -1.1679 -1.7374
C 0.3097 -2.1693 -0.8559
N 0.8127 -2.9582 -0.1756
C -1.5169 -1.8042 -2.4600
C -2.5935 -1.8828 -1.3819
C -2.4475 -0.5864 -0.5882
O -3.4026 0.3435 -1.0543
C -1.0107 -0.0953 -0.8785
O -0.2455 0.1467 0.3064
C -0.6689 1.1734 1.0541
O -1.6285 1.8537 0.7670
C 0.1726 1.3750 2.2573
C 1.2296 0.4884 2.5639
C 2.0270 0.6594 3.6803
C 1.7290 1.7595 4.4825
O 2.3259 2.1649 5.5994
N 1.5805 3.3787 6.0036
N 0.6789 3.5942 5.1822
C 0.6883 2.6289 4.1831
C -0.1199 2.4620 3.0670
H 2.5759 0.5464 -2.6885
H 1.4833 0.9868 -1.3780
H 2.3951 -0.5211 -1.2967
H 0.1994 0.1290 -3.3200
H 0.5658 -2.1589 -4.1999
H 2.0544 -1.2226 -4.2878
H 1.8494 -2.4234 -3.0144
H -1.8229 -1.1258 -3.2590
H -1.2737 -2.7672 -2.9011
H -2.4006 -2.7366 -0.7321
H -3.6003 -1.9729 -1.7806
H -2.5653 -0.7534 0.4854
H -3.2418 1.1608 -0.5695
H -1.0747 0.8301 -1.4532
H 1.4089 -0.3495 1.9060
H 2.8315 -0.0185 3.9171
H -0.9323 3.1317 2.8284

Rotational constants (GHz): 0.552, 0.134, 0.120